**Computed bond dissociation enthalpies (isolated molecules, 298.15 K, ±0.5 kcal/mol)**

FC(Cl)c1ccncc1:

bond,radicals formed,bond dissociation enthalpy (kcal/mol)
C-H,FC(Cl)c1[c]cncc1 + [H],113.8
C-H,FC(Cl)c1c[c]ncc1 + [H],107.9
C-C,F[CH]Cl + [c]1ccncc1,101.1
C-F,[F] + Cl[CH]c1ccncc1,98.8
C-H,F[C](Cl)c1ccncc1 + [H],88.2
C-Cl,F[CH]c1ccncc1 + [Cl],72.1

FC(F)(F)c1ccc(C2OC2C2CO2)cc1:

bond,radicals formed,bond dissociation enthalpy (kcal/mol)
C-F,[F] + F[C](F)c1ccc(C2OC2C2CO2)cc1,119.6
C-H,FC(F)(F)c1[c]cc(C2OC2C2CO2)cc1 + [H],115.5
C-H,FC(F)(F)c1c[c]c(C2OC2C2CO2)cc1 + [H],114.3
C-C,F[C](F)F + [c]1ccc(C2OC2C2CO2)cc1,112.0
C-C,FC(F)(F)c1cc[c]cc1 + [CH]1OC1C1CO1,111.1
C-H,FC(F)(F)c1ccc(C2OC2C2[CH]O2)cc1 + [H],105.7
C-H,FC(F)(F)c1ccc(C2OC2[C]2CO2)cc1 + [H],103.2
C-H,FC(F)(F)c1ccc(C2O[C]2C2CO2)cc1 + [H],102.6
C-C,FC(F)(F)c1ccc(C2[CH]O2)cc1 + [CH]1CO1,102.0
C-H,FC(F)(F)c1ccc([C]2OC2C2CO2)cc1 + [H],97.2

CN(C)c1cccc(C=CN)c1:

bond,radicals formed,bond dissociation enthalpy (kcal/mol)
C-C,CN(C)c1c[c]ccc1 + [CH]=CN,117.8
C-H,CN(C)c1cc[c]c(C=CN)c1 + [H],113.3
C-H,CN(C)c1c[c]cc(C=CN)c1 + [H],111.9
C-H,CN(C)c1[c]ccc(C=CN)c1 + [H],111.4
C-H,CN(C)c1[c]c(C=CN)ccc1 + [H],108.8
C-H,CN(C)c1cccc([C]=CN)c1 + [H],107.3
C-H,CN(C)c1cccc(C=[C]N)c1 + [H],107.0
C-N,[CH]=Cc1cccc(N(C)C)c1 + [NH2],102.4
C-N,C[N]C + NC=Cc1c[c]ccc1,94.1
C-H,[CH2]N(C)c1cccc(C=CN)c1 + [H],90.1
N-H,CN(C)c1cccc(C=C[NH])c1 + [H],83.3
C-N,[CH3] + C[N]c1cccc(C=CN)c1,69.5

COC(CCCO)OC:

bond,radicals formed,bond dissociation enthalpy (kcal/mol)
O-H,COC(CCC[O])OC + [H],104.5
C-H,COC([CH]CCO)OC + [H],98.6
C-H,COC(C[CH]CO)OC + [H],98.4
C-H,[CH2]OC(CCCO)OC + [H],96.1
C-H,CO[C](CCCO)OC + [H],95.7
C-O,[CH2]CCC(OC)OC + [OH],94.3
C-H,COC(CC[CH]O)OC + [H],92.5
C-C,[CH2]C(OC)OC + [CH2]CO,90.8
C-C,CO[CH]OC + [CH2]CCO,89.1
C-O,C[O] + CO[CH]CCCO,87.7
C-C,[CH2]CC(OC)OC + [CH2]O,86.3
C-O,[CH3] + COC([O])CCCO,81.8

CC(=O)NCC=CCCO:

bond,radicals formed,bond dissociation enthalpy (kcal/mol)
C-H,CC(=O)NC[C]=CCCO + [H],109.3
N-H,CC(=O)[N]CC=CCCO + [H],108.8
O-H,CC(=O)NCC=CCC[O] + [H],107.4
C-H,CC(=O)NCC=[C]CCO + [H],107.2
C-C,[CH]=CCNC(C)=O + [CH2]CO,104.2
C-H,[CH2]C(=O)NCC=CCCO + [H],98.5
C-N,C[C]=O + [NH]CC=CCCO,98.3
C-O,[CH2]CC=CCNC(C)=O + [OH],97.5
C-C,[CH2]NC(C)=O + [CH]=CCCO,96.5
C-H,CC(=O)NCC=CC[CH]O + [H],93.8
C-H,CC(=O)NCC=C[CH]CO + [H],89.7
C-C,[CH3] + O=[C]NCC=CCCO,88.8
C-N,CC([NH])=O + [CH2]C=CCCO,83.0
C-H,CC(=O)N[CH]C=CCCO + [H],82.4
C-C,[CH2]C=CCNC(C)=O + [CH2]O,75.2

CSc1ccnc([N+](=O)[O-])c1:

bond,radicals formed,bond dissociation enthalpy (kcal/mol)
C-H,CSc1[c]c([N+](=O)[O-])ncc1 + [H],114.6
C-H,CSc1[c]cnc([N+](=O)[O-])c1 + [H],114.3
C-H,CSc1c[c]nc([N+](=O)[O-])c1 + [H],109.1
C-H,[CH2]Sc1ccnc([N+](=O)[O-])c1 + [H],95.7
C-S,C[S] + O=[N+]([O-])c1c[c]ccn1,88.4
C-S,[CH3] + O=[N+]([O-])c1cc([S])ccn1,73.5
C-N,CSc1c[c]ncc1 + O=[N+][O-],66.4

CSCNC(=O)CC(=O)O:

bond,radicals formed,bond dissociation enthalpy (kcal/mol)
O-H,CSCNC(=O)CC([O])=O + [H],111.5
C-O,CSCNC(=O)C[C]=O + [OH],110.2
N-H,CSC[N]C(=O)CC(=O)O + [H],109.4
C-N,CSC[NH] + O=[C]CC(=O)O,99.9
C-H,[CH2]SCNC(=O)CC(=O)O + [H],94.2
C-H,CSCNC(=O)[CH]C(=O)O + [H],92.7
C-N,[CH2]SC + [NH]C(=O)CC(=O)O,91.3
C-H,CS[CH]NC(=O)CC(=O)O + [H],91.1
C-C,[CH2]C(=O)NCSC + O=[C]O,89.0
C-C,CSCN[C]=O + [CH2]C(=O)O,84.0
C-S,[CH3] + O=C(O)CC(=O)NC[S],74.8
C-S,C[S] + [CH2]NC(=O)CC(=O)O,67.9